# Vibrations (calculated, gas phase, harmonic)

## Cc1nnc(C(=O)Nc2ccc3cscc3c2)nc1OC(F)(F)F, C14H9F3N4O2S

Vibrational wavenumbers, cm⁻¹: 20, 23, 43, 50, 59, 77, 88, 100, 140, 151, 153, 202, 214, 225, 232, 302, 323, 357, 358, 398, 413, 422, 431, 457, 458, 495, 501, 542, 588, 599, 613, 636, 638, 648, 649, 659, 677, 718, 757, 761, 770, 783, 812, 822, 826, 836, 879, 887, 902, 904, 919, 965, 984, 1004, 1044, 1064, 1106, 1150, 1168, 1184, 1205, 1210, 1237, 1256, 1259, 1280, 1296, 1312, 1334, 1393, 1410, 1425, 1430, 1442, 1480, 1488, 1493, 1554, 1565, 1578, 1596, 1626, 1677, 1767, 3054, 3122, 3166, 3170, 3198, 3247, 3250, 3251, 3574
Zero-point energy: 583 kJ/mol
Entropy at 298.15 K (vibrations below 60 cm^-1 counted as 60): 620.1 J/(mol K)
Rotational constants (GHz): 0.563, 0.078, 0.070

## CSc1ccc2nc(C(F)(F)F)[nH]c2c1, C9H7F3N2S

Vibrational wavenumbers, cm⁻¹: 9, 15, 64, 108, 122, 164, 196, 237, 243, 293, 336, 367, 403, 429, 443, 492, 494, 561, 596, 622, 626, 707, 736, 744, 751, 772, 833, 839, 872, 942, 973, 976, 981, 993, 1087, 1139, 1155, 1206, 1224, 1243, 1260, 1305, 1334, 1354, 1358, 1466, 1474, 1478, 1489, 1520, 1592, 1617, 1667, 3052, 3147, 3149, 3194, 3202, 3215, 3671
Zero-point energy: 398 kJ/mol
Entropy at 298.15 K (vibrations below 60 cm^-1 counted as 60): 481.9 J/(mol K)
Rotational constants (GHz): 1.816, 0.220, 0.208

## CCc1coc(OC[C@H]2C[C@](O)(F)[C@@H](Cl)[C@@]2(SC)C(=O)O)n1, C13H17ClFNO5S

Vibrational wavenumbers, cm⁻¹: 16, 26, 35, 41, 68, 72, 89, 118, 123, 135, 139, 159, 164, 200, 203, 219, 240, 250, 267, 282, 295, 311, 323, 347, 376, 387, 414, 426, 436, 466, 498, 582, 600, 603, 625, 634, 666, 716, 728, 734, 756, 758, 763, 788, 798, 800, 865, 892, 920, 947, 968, 976, 988, 989, 1008, 1031, 1067, 1085, 1090, 1102, 1104, 1115, 1132, 1136, 1154, 1204, 1228, 1234, 1241, 1280, 1291, 1308, 1320, 1331, 1345, 1356, 1368, 1372, 1387, 1392, 1412, 1415, 1427, 1454, 1476, 1483, 1487, 1490, 1496, 1504, 1516, 1640, 1665, 1830, 3043, 3046, 3055, 3059, 3070, 3090, 3092, 3122, 3123, 3129, 3136, 3147, 3155, 3164, 3306, 3587, 3767
Zero-point energy: 791 kJ/mol
Entropy at 298.15 K (vibrations below 60 cm^-1 counted as 60): 654.3 J/(mol K)
Rotational constants (GHz): 0.379, 0.154, 0.144

## CCC[C@H](C=O)CO, C6H12O2

Vibrational wavenumbers, cm⁻¹: 52, 77, 97, 162, 195, 236, 249, 300, 358, 377, 501, 544, 724, 769, 815, 874, 903, 950, 957, 1035, 1046, 1071, 1117, 1155, 1165, 1226, 1261, 1288, 1327, 1350, 1376, 1401, 1409, 1419, 1421, 1437, 1488, 1500, 1508, 1514, 1516, 1765, 2928, 3003, 3020, 3028, 3034, 3038, 3070, 3087, 3111, 3114, 3119, 3805
Zero-point energy: 462 kJ/mol
Entropy at 298.15 K (vibrations below 60 cm^-1 counted as 60): 401.5 J/(mol K)
Rotational constants (GHz): 3.439, 1.125, 0.964

## c1ccc(CCc2ccncn2)cc1, C12H12N2

Vibrational wavenumbers, cm⁻¹: 26, 30, 42, 117, 123, 220, 339, 344, 375, 380, 411, 495, 524, 550, 606, 629, 684, 712, 763, 773, 793, 811, 842, 861, 919, 960, 972, 981, 988, 1005, 1008, 1019, 1019, 1022, 1050, 1096, 1102, 1151, 1173, 1187, 1199, 1217, 1232, 1234, 1269, 1326, 1339, 1358, 1369, 1379, 1422, 1485, 1487, 1497, 1510, 1533, 1602, 1632, 1632, 1654, 3050, 3054, 3101, 3111, 3163, 3171, 3176, 3185, 3187, 3195, 3207, 3207
Zero-point energy: 564 kJ/mol
Entropy at 298.15 K (vibrations below 60 cm^-1 counted as 60): 444.3 J/(mol K)
Rotational constants (GHz): 1.267, 0.500, 0.433

## O=C(NCF)NC(F)(F)F, C3H4F4N2O

Vibrational wavenumbers, cm⁻¹: 43, 49, 95, 113, 165, 287, 346, 398, 436, 474, 516, 536, 573, 611, 698, 755, 782, 874, 970, 1032, 1145, 1176, 1193, 1222, 1278, 1323, 1372, 1442, 1493, 1512, 1587, 1808, 3107, 3182, 3625, 3661
Zero-point energy: 239 kJ/mol
Entropy at 298.15 K (vibrations below 60 cm^-1 counted as 60): 409.9 J/(mol K)
Rotational constants (GHz): 2.398, 0.781, 0.693